Enthalpies of isomers (calculated, isolated molecules, 298.15 K):

**C14H32NOPSi (±0.3 kcal/mol)**

isomer: enthalpy above the lowest of these (kcal/mol)
CN(CP(C)C)[C@@H]1CCCC[C@@H]([Si](C)(C)C)CO1: 0.2
CN(CP(C)C)[C@@H]1CCCC[C@H]([Si](C)(C)C)CO1: 0.0

**C16H20N2OS2 (±0.9 kcal/mol)**

CC(=O)Nc1ccc(/N=C/[C@@H]2CS[C@@H]3CCCS[C@@H]23)cc1: 0.0
c1ccc([C@@H](CCO[C@@H]2CCCSC2)c2cscn2)nc1: 16.5
CCO[C@@H]1C[C@@H]2SC[C@@H](NCc3ccc4scnc4c3)[C@@H]21: 27.3
C[C@@H](c1cncc2occc12)[C@@H]1NCC[C@@H]2SCC[C@H]2S1: 18.6

**C8H12O2 (±0.2 kcal/mol)**

CC(=O)[C@@H](O)/C=C\C1CC1: 1.0
CC(=O)[C@@H](O)/C=C/C1CC1: 0.0